Calculated tautomeric equilibria (gas phase, 298.15 K, machine-learned potential, ±2 kJ/mol)

tautomer A: tautomer B; ΔH (A to B) (kJ/mol); ΔG (A to B) (kJ/mol)
- CC(=O)CC=CCOP(=O)(O)O: C=C(O)CC=CCOP(=O)(O)O; 64.3; 65.3
- CC(=O)CC=CCOP(=O)(O)O: CC(=O)C=CCCOP(=O)(O)O; 19.7; 16.4
- CC(=O)CC=CCOP(=O)(O)O: C=C(O)C=CCCOP(=O)(O)O; 49.7; 51.3
- CC(=O)CC=CCOP(=O)(O)O: CC(O)=CC=CCOP(=O)(O)O; 53.0; 47.2
- CC(=O)CC=CCO[N+](=O)[O-]: C=C(O)C=CCCO[N+](=O)[O-]; 33.5; 36.9
- CC(=O)CC=CCO[N+](=O)[O-]: C=C(O)CC=CCO[N+](=O)[O-]; 48.9; 51.9
- CC(=O)CC=CCO[N+](=O)[O-]: CC(=O)C=CCCO[N+](=O)[O-]; -7.6; -5.5
- CC(=O)CC=CCO[N+](=O)[O-]: CC(O)=CC=CCO[N+](=O)[O-]; 24.3; 26.1
- CC(=O)NCC=CCBr: CC(O)=NCC=CCBr; 54.8; 55.7
- CC(=O)NCC=CCBr: C=C(O)NCC=CCBr; 102.6; 106.0
- CC(=O)NCC=CCC(F)(F)F: C=C(O)NCC=CCC(F)(F)F; 104.2; 107.7
- CC(=O)NCC=CCC(F)(F)F: CC(O)=NCC=CCC(F)(F)F; 54.5; 55.5
- CC(=O)NCC=CCC(N)=O: CC(O)=NCC=CC=C(N)O; 148.2; 146.9
- CC(=O)NCC=CCC(N)=O: C=C(O)NCC=CCC(N)=O; 114.3; 116.3
- CC(=O)NCC=CCC(N)=O: CC(=O)NCC=CC=C(N)O; 90.5; 86.2
- CC(=O)NCC=CCC(N)=O: CC(O)=NCC=CCC(N)=O; 68.2; 66.0
- CC(=O)NCC=CCC1CC1: CC(O)=NCC=CCC1CC1; 54.1; 56.2
- CC(=O)NCC=CCC1CC1: C=C(O)NCC=CCC1CC1; 101.1; 104.7
- CC(=O)NCC=CCC=O: C=C(O)NCC=CC=CO; 120.7; 122.6
- CC(=O)NCC=CCC=O: CC(=O)NCC=CC=CO; 17.6; 16.6
- CC(=O)NCC=CCC=O: CC(O)=NCC=CCC=O; 53.4; 54.9
- CC(=O)NCC=CCC=O: CC(O)=NCC=CC=CO; 74.3; 75.1
- CC(=O)NCC=CCCc1ccccc1: C=C(O)NCC=CCCc1ccccc1; 112.8; 112.2
- CC(=O)NCC=CCCc1ccccc1: CC(O)=NCC=CCCc1ccccc1; 60.5; 61.5